Relaxed molecules: calculated positions (Å); atoms in no particular order

atom x y z
H1 1.07 -2.22 1.90
C2 -3.03 -0.12 -2.04
H3 3.18 0.58 -0.60
O4 0.50 1.37 0.74
H5 3.33 -1.08 -0.03
H6 -3.76 -0.06 -2.84
H7 -0.25 -0.36 -1.21
H8 -1.46 0.75 -3.17
H9 -0.13 -1.80 0.68
H10 1.78 0.90 3.40
C11 -1.86 0.83 -2.15
H12 -0.28 -1.17 2.33
C13 2.44 0.64 2.57
H14 -2.52 -1.07 -0.23
C15 0.43 -1.41 1.53
H16 2.08 -0.66 -1.20
C17 -3.22 -0.99 -1.05
H18 3.03 1.53 2.33
C19 -0.77 0.59 -1.16
H20 -2.23 1.86 -2.06
C21 -0.46 1.48 -0.22
H22 -4.09 -1.64 -1.04
H23 3.12 -0.13 2.92
H24 -0.98 2.43 -0.15
Si25 1.47 0.07 1.10
C26 2.61 -0.31 -0.32

Bonds of each atom but hydrogen, with their lengths:
C2: H6 1.08, C11 1.51, C17 1.33
O4: C21 1.36, Si25 1.66
C11: C2 1.51, H8 1.10, C19 1.49, H20 1.10
C13: H10 1.09, H18 1.09, H23 1.09, Si25 1.85
C15: H1 1.10, H9 1.09, H12 1.10, Si25 1.86
C17: C2 1.33, H14 1.08, H22 1.09
C19: H7 1.08, C11 1.49, C21 1.33
C21: O4 1.36, C19 1.33, H24 1.09
Si25: O4 1.66, C13 1.85, C15 1.86, C26 1.86
C26: H3 1.09, H5 1.09, H16 1.09, Si25 1.86

Double bonds: C2=C17, C19=C21

SMILES: C=CC/C=C/O[Si](C)(C)C

Atoms in the order of the SMILES: C17, C2, C11, C19, C21, O4, Si25, C15, C26, C13

---

atom x y z
C1 -0.56 0.51 -0.25
H2 -0.68 1.65 2.76
C3 -2.72 -0.24 -0.78
H4 0.88 -1.29 -1.74
N5 -1.01 0.82 0.89
H6 2.46 -0.58 -1.49
H7 -3.21 -0.68 -1.64
H8 0.67 -1.68 0.75
H9 -3.18 0.71 -0.52
C10 -0.11 1.41 1.87
H11 0.78 1.17 -1.75
C12 0.84 0.64 -0.80
H13 2.28 -1.00 0.97
H14 1.45 1.23 -0.12
O15 -1.37 -0.04 -1.19
H16 -2.77 -0.90 0.08
H17 2.08 -2.50 0.07
H18 0.68 0.71 2.15
H19 0.36 2.32 1.51
C20 1.48 -0.73 -1.03
C21 1.64 -1.53 0.26

Bonds of each atom but hydrogen, with their lengths:
C1: N5 1.26, C12 1.51, O15 1.36
C3: H7 1.08, H9 1.09, O15 1.42, H16 1.09
N5: C1 1.26, C10 1.46
C10: H2 1.08, N5 1.46, H18 1.09, H19 1.09
C12: C1 1.51, H11 1.09, H14 1.09, C20 1.53
O15: C1 1.36, C3 1.42
C20: H4 1.09, H6 1.09, C12 1.53, C21 1.53
C21: H8 1.10, H13 1.09, H17 1.08, C20 1.53

Double bond: C1=N5

SMILES: CCC/C(=N\C)OC

Atoms in the order of the SMILES: C21, C20, C12, C1, N5, C10, O15, C3

---

atom x y z
H1 1.81 1.22 0.85
C2 -0.94 -0.29 -1.90
H3 1.68 0.91 3.27
H4 0.86 0.85 -1.40
H5 -1.44 -1.82 -0.87
H6 0.12 -0.07 3.07
C7 0.00 0.10 0.37
O8 -1.89 -1.11 -1.35
H9 -1.46 0.48 -2.46
C10 0.93 0.49 2.61
Br11 0.09 -1.24 -3.33
C12 0.99 0.65 1.29
C13 0.06 0.27 -0.95
H14 -0.81 -0.46 0.81

Bonds of each atom but hydrogen, with their lengths:
C2: O8 1.37, H9 1.08, Br11 2.00, C13 1.49
C7: C12 1.46, C13 1.33, H14 1.08
O8: C2 1.37, H5 0.97
C10: H3 1.08, H6 1.09, C12 1.33
Br11: C2 2.00
C12: H1 1.09, C7 1.46, C10 1.33
C13: C2 1.49, H4 1.09, C7 1.33

Double bonds: C7=C13, C10=C12

SMILES: C=C/C=C/[C@H](O)Br

Atoms in the order of the SMILES: C10, C12, C7, C13, C2, O8, Br11